**Proton affinities (computed, gas phase, 298.15 K, ±1.8 kJ/mol)**

**CC(=O)CC1C=C1**

| ion formed | atom | proton affinity (kJ/mol) |
| --- | --- | --- |
| CC(=[OH+])CC1C=C1 | O | 843 |

**N#Cc1csc(Br)n1**

| ion formed | atom | proton affinity (kJ/mol) |
| --- | --- | --- |
| N#Cc1csc(Br)[nH+]1 | N | 834 |
| [NH+]#Cc1csc(Br)n1 | N | 788 |

**NC[SiH2]OCCO**

| ion formed | atom | proton affinity (kJ/mol) |
| --- | --- | --- |
| [NH3+]C[SiH2]OCCO | N | 957 |

**CN=CS**

| ion formed | atom | proton affinity (kJ/mol) |
| --- | --- | --- |
| C[NH+]=CS | N | 921 |
| CN=C[SH2+] | S | 751 |